## Bond lengths and angles, computed (gas phase, atoms numbered as in the SMILES, hydrogens last)

### CC(=O)c1cccnc1CO

bond: length (Å)
C1-C2: 1.510
C2=O3: 1.215
C2-C4: 1.492
C4:C5: 1.392
C5:C6: 1.387
C6:C7: 1.383
C7:N8: 1.336
N8:C9: 1.332
C9-C10: 1.513
C10-O11: 1.403
C9:C4: 1.412

angle: value (degrees)
C1-C2-O3: 120.4
C1-C2-C4: 118.4
O3-C2-C4: 121.2
C2-C4-C5: 120.3
C2-C4-C9: 121.9
C5-C4-C9: 117.7
C4-C5-C6: 120.2
C5-C6-C7: 117.8
C6-C7-N8: 123.0
C7-N8-C9: 119.6
N8-C9-C10: 114.2
N8-C9-C4: 121.6
C10-C9-C4: 124.2
C9-C10-O11: 111.7

### COc1cccc(/C(C#N)=N/O)c1OCS(N)(=O)=O

bond: length (Å)
C1-O2: 1.429
O2-C3: 1.369
C3:C4: 1.385
C4:C5: 1.392
C5:C6: 1.385
C6:C7: 1.399
C7-C8: 1.475
C8-C9: 1.440
C9#N10: 1.157
C8=N11: 1.287
N11-O12: 1.376
C7:C13: 1.396
C13-O14: 1.372
O14-C15: 1.413
C15-S16: 1.787
S16-N17: 1.625
S16=O18: 1.427
S16=O19: 1.429
C13:C3: 1.400

angle: value (degrees)
C1-O2-C3: 113.1
O2-C3-C4: 120.2
O2-C3-C13: 119.6
C4-C3-C13: 120.2
C3-C4-C5: 119.7
C4-C5-C6: 120.2
C5-C6-C7: 120.7
C6-C7-C8: 119.0
C6-C7-C13: 118.8
C8-C7-C13: 122.1
C7-C8-C9: 122.0
C7-C8-N11: 117.8
C9-C8-N11: 120.2
C8-C9-N10: 177.8

### C=C[C@H](CF)S/C=C/C

bond: length (Å)
C1=C2: 1.332
C2-C3: 1.497
C3-C4: 1.513
C4-F5: 1.389
C3-S6: 1.827
S6-C7: 1.755
C7=C8: 1.335
C8-C9: 1.495

angle: value (degrees)
C1-C2-C3: 125.6
C2-C3-C4: 115.7
C2-C3-S6: 110.8
C4-C3-S6: 108.8
C3-C4-F5: 110.2
C3-S6-C7: 100.9
S6-C7-C8: 122.2
C7-C8-C9: 123.6

### CC(=O)Oc1ccc2c(C(C)=O)c[nH]c2c1

bond: length (Å)
C1-C2: 1.499
C2=O3: 1.198
C2-O4: 1.362
O4-C5: 1.394
C5:C6: 1.400
C6:C7: 1.383
C7:C8: 1.400
C8:C9: 1.442
C9-C10: 1.463
C10-C11: 1.511
C10=O12: 1.219
C9:C13: 1.375
C13:N14: 1.365
N14:C15: 1.380
C15:C16: 1.393
C16:C5: 1.379
C15:C8: 1.407

angle: value (degrees)
C1-C2-O3: 126.0
C1-C2-O4: 109.8
O3-C2-O4: 124.2
C2-O4-C5: 118.4
O4-C5-C6: 116.3
O4-C5-C16: 120.8
C6-C5-C16: 122.8
C5-C6-C7: 120.6
C6-C7-C8: 118.5
C7-C8-C9: 134.1
C7-C8-C15: 119.1
C9-C8-C15: 106.8
C8-C9-C10: 126.9
C8-C9-C13: 106.6

### CP(C)C[C@H](CCl)N=O

bond: length (Å)
C1-P2: 1.836
P2-C3: 1.834
P2-C4: 1.852
C4-C5: 1.527
C5-C6: 1.511
C6-Cl7: 1.783
C5-N8: 1.497
N8=O9: 1.204

angle: value (degrees)
C1-P2-C3: 99.3
C1-P2-C4: 99.1
C3-P2-C4: 97.7
P2-C4-C5: 113.2
C4-C5-C6: 111.8
C4-C5-N8: 105.7
C6-C5-N8: 107.5
C5-C6-Cl7: 110.7
C5-N8-O9: 113.3